Electron affinities of radicals, computed (gas phase, 298.15 K, machine-learned potential, ±0.02 eV)

| radical | anion | electron affinity (eV) |
| --- | --- | --- |
| C=C[CH]C(=O)ON=C | C=C[CH-]C(=O)ON=C | 1.914 |